Isomers, computed (isolated molecules, 298.15 K)

C7H9NO4S (±1 kJ/mol):

isomer	relative enthalpy (kJ/mol)
C=C[C@@H](OC(C)=O)S/C=C\[N+](=O)[O-]	0
C=C[C@@H](OC(C)=O)S/C=C/[N+](=O)[O-]	8

C10H12N6O3 (±3 kJ/mol):

isomer	relative enthalpy (kJ/mol)
COC(=O)C[C@@H](C)c1ccnc(Oc2nn[nH]n2)n1	0
CCOc1nnc(NC(=O)n2nccn2)cc1OC	75
NN[C@@H](O)Cc1nc(C(=O)Cc2ccncn2)no1	105
CN(CNc1ccccn1)c1n[nH]c([N+](=O)[O-])c1O	234
COCN(C)[C@@H](c1nccc2ncnnc12)[N+](=O)[O-]	354